**Conformers (computed, isolated molecules, atoms numbered as in the SMILES, hydrogens last, ±0.4 kJ/mol)**

**COC(=O)[C@H]1[C@H](/N=C\c2ncc3nccnc3n2)[C@@H]1S(N)(=O)=O**

conformer: shape | relative energy (kJ/mol)
- 1: C1-O2-C3-O4 -3°; O2-C3-C5-C6 -47°; C5-C6-N7-C8 68°; N7-C8-C9-N10 -150°; C6-C19-S20-N21 57°; hydrogen bond N21-H···N7 2.28 Å | 0.0
- 2: C1-O2-C3-O4 0°; O2-C3-C5-C6 139°; C5-C6-N7-C8 80°; N7-C8-C9-N10 -173°; C6-C19-S20-N21 64° | 3.3
- 3: C1-O2-C3-O4 0°; O2-C3-C5-C6 141°; C5-C6-N7-C8 -156°; N7-C8-C9-N10 159°; C6-C19-S20-N21 -52° | 12.2
- 4: C1-O2-C3-O4 1°; O2-C3-C5-C6 141°; C5-C6-N7-C8 -147°; N7-C8-C9-N10 -25°; C6-C19-S20-N21 -161° | 14.9

**COC(=O)[C@H]1[C@@H](/N=C/c2ncc3nccnc3n2)[C@H]1S(N)(=O)=O**

- 1: C1-O2-C3-O4 1°; O2-C3-C5-C6 83°; C5-C6-N7-C8 -155°; N7-C8-C9-N10 10°; C6-C19-S20-N21 50°; hydrogen bond N21-H···O4 2.05 Å | 0.0
- 2: C1-O2-C3-O4 2°; O2-C3-C5-C6 -133°; C5-C6-N7-C8 -149°; N7-C8-C9-N10 4°; C6-C19-S20-N21 51°; hydrogen bond N21-H···N7 2.21 Å | 8.8
- 3: C1-O2-C3-O4 1°; O2-C3-C5-C6 -137°; C5-C6-N7-C8 -149°; N7-C8-C9-N10 4°; C6-C19-S20-N21 51°; hydrogen bond N21-H···N7 2.21 Å | 8.8
- 4: C1-O2-C3-O4 -9°; O2-C3-C5-C6 -150°; C5-C6-N7-C8 -71°; N7-C8-C9-N10 -4°; C6-C19-S20-N21 -54°; hydrogen bond N21-H···N7 2.17 Å | 16.2

**COC(=O)[C@H]1[C@@H](/N=C/c2ncc3nccnc3n2)[C@@H]1S(N)(=O)=O**

- 1: C1-O2-C3-O4 -6°; O2-C3-C5-C6 -75°; C5-C6-N7-C8 -147°; N7-C8-C9-N10 -1°; C6-C19-S20-N21 -154° | 0.0
- 2: C1-O2-C3-O4 -6°; O2-C3-C5-C6 -76°; C5-C6-N7-C8 -145°; N7-C8-C9-N10 1°; C6-C19-S20-N21 -152° | 0.0
- 3: C1-O2-C3-O4 -8°; O2-C3-C5-C6 -77°; C5-C6-N7-C8 -147°; N7-C8-C9-N10 174°; C6-C19-S20-N21 -154° | 2.4
- 4: C1-O2-C3-O4 3°; O2-C3-C5-C6 97°; C5-C6-N7-C8 -149°; N7-C8-C9-N10 171°; C6-C19-S20-N21 -154° | 3.5
- 5: C1-O2-C3-O4 1°; O2-C3-C5-C6 126°; C5-C6-N7-C8 97°; N7-C8-C9-N10 9°; C6-C19-S20-N21 89° | 3.6

**COC(=O)[C@H]1[C@H](NC(=O)C2CCC2)[N@]1B(O)O**

- 1: C1-O2-C3-O4 3°; O2-C3-C5-C6 141°; C5-C6-N7-C8 89°; C6-N7-C8-O9 -8°; N7-C8-C10-C11 -115°; hydrogen bond N7-H···O17 2.27 Å | 0.0
- 2: C1-O2-C3-O4 1°; O2-C3-C5-C6 141°; C5-C6-N7-C8 90°; C6-N7-C8-O9 -9°; N7-C8-C10-C11 -118° | 14.2
- 3: C1-O2-C3-O4 1°; O2-C3-C5-C6 144°; C5-C6-N7-C8 91°; C6-N7-C8-O9 -9°; N7-C8-C10-C11 -113° | 14.4
- 4: C1-O2-C3-O4 1°; O2-C3-C5-C6 -41°; C5-C6-N7-C8 -159°; C6-N7-C8-O9 177°; N7-C8-C10-C11 170° | 21.4
- 5: C1-O2-C3-O4 0°; O2-C3-C5-C6 138°; C5-C6-N7-C8 172°; C6-N7-C8-O9 -13°; N7-C8-C10-C11 -95° | 25.4